**Bond dissociation enthalpies (computed, gas phase, 298.15 K, ±0.5 kcal/mol)**

C=CC1CCC1B(O)O:

| bond | radicals formed | bond dissociation enthalpy (kcal/mol) |
| --- | --- | --- |
| B-O | C=CC1CCC1[B]O + [OH] | 150.0 |
| O-H | C=CC1CCC1B([O])O + [H] | 114.0 |
| C-H | [CH]=CC1CCC1B(O)O + [H] | 111.5 |
| C-H | C=[C]C1CCC1B(O)O + [H] | 107.9 |
| C-B | C=CC1[CH]CC1 + O[B]O | 103.6 |
| C-C | [CH]=C + OB(O)C1[CH]CC1 | 101.9 |
| C-H | C=CC1[CH]CC1B(O)O + [H] | 101.0 |
| C-H | C=CC1C[CH]C1B(O)O + [H] | 100.3 |
| C-H | C=CC1CC[C]1B(O)O + [H] | 91.9 |
| C-H | C=C[C]1CCC1B(O)O + [H] | 83.2 |

[N-]=[N+]=CCC=CCF:

| bond | radicals formed | bond dissociation enthalpy (kcal/mol) |
| --- | --- | --- |
| C-H | [N-]=[N+]=CCC=[C]CF + [H] | 110.6 |
| C-H | [N-]=[N+]=CC[C]=CCF + [H] | 108.6 |
| C-C | [CH]=CCC=[N+]=[N-] + [CH2]F | 102.6 |
| C-F | [CH2]C=CCC=[N+]=[N-] + [F] | 97.5 |
| C-H | [N-]=[N+]=[C]CC=CCF + [H] | 96.2 |
| C-H | [N-]=[N+]=CCC=C[CH]F + [H] | 84.7 |
| C-C | [CH2]C=[N+]=[N-] + [CH]=CCF | 83.1 |
| C-H | [N-]=[N+]=C[CH]C=CCF + [H] | 74.0 |
| C-C | [CH]=[N+]=[N-] + [CH2]C=CCF | 71.3 |

C#CCN=CCF:

| bond | radicals formed | bond dissociation enthalpy (kcal/mol) |
| --- | --- | --- |
| C-H | [C]#CCN=CCF + [H] | 133.6 |
| C-C | [C]#C + [CH2]N=CCF | 110.2 |
| C-F | C#CCN=C[CH2] + [F] | 99.4 |
| C-H | C#CCN=[C]CF + [H] | 98.5 |
| C-C | [CH]=NCC#C + [CH2]F | 90.4 |
| C-H | C#CCN=C[CH]F + [H] | 87.6 |
| C-H | C#C[CH]N=CCF + [H] | 79.8 |
| C-N | C#C[CH2] + [N]=CCF | 62.5 |